Computed vibrations (isolated molecules, harmonic)

NC[C@H](S)Cc1ccc(Cl)cc1, C9H12ClNS:

Vibrational wavenumbers, cm⁻¹: 37, 45, 56, 118, 168, 195, 210, 240, 274, 314, 328, 370, 381, 416, 427, 518, 574, 643, 660, 687, 743, 816, 844, 848, 860, 863, 911, 959, 964, 984, 1011, 1036, 1072, 1119, 1122, 1139, 1184, 1196, 1202, 1234, 1272, 1308, 1322, 1342, 1348, 1376, 1424, 1439, 1488, 1508, 1530, 1621, 1646, 1655, 2696, 3012, 3054, 3058, 3077, 3111, 3171, 3181, 3210, 3211, 3505, 3591
Zero-point energy: 5.265 eV
Entropy at 298.15 K (vibrations below 60 cm^-1 counted as 60): 466.4 J/(mol K)
Rotational constants (GHz): 1.952, 0.285, 0.265

NC[C@H]([SiH3])CB(O)O, C3H12BNO2Si:

Vibrational wavenumbers, cm⁻¹: 69, 75, 135, 185, 198, 205, 221, 318, 334, 362, 424, 465, 559, 623, 641, 683, 729, 784, 860, 878, 906, 940, 949, 961, 964, 1022, 1040, 1052, 1093, 1131, 1177, 1202, 1228, 1291, 1322, 1343, 1415, 1431, 1455, 1483, 1525, 1650, 2236, 2248, 2257, 2993, 3012, 3022, 3057, 3073, 3492, 3511, 3578, 3844
Zero-point energy: 4.442 eV
Entropy at 298.15 K (vibrations below 60 cm^-1 counted as 60): 412.0 J/(mol K)
Rotational constants (GHz): 1.783, 1.384, 0.902

NC[C@H]([SiH3])CC(F)F, C4H11F2NSi:

Vibrational wavenumbers, cm⁻¹: 46, 82, 117, 147, 166, 217, 256, 284, 323, 368, 485, 499, 560, 620, 677, 701, 840, 887, 940, 960, 978, 986, 997, 1047, 1081, 1102, 1119, 1156, 1180, 1210, 1290, 1313, 1340, 1364, 1408, 1418, 1446, 1489, 1522, 1661, 2216, 2253, 2277, 2981, 3025, 3032, 3061, 3081, 3116, 3508, 3597
Zero-point energy: 4.118 eV
Entropy at 298.15 K (vibrations below 60 cm^-1 counted as 60): 413.9 J/(mol K)
Rotational constants (GHz): 2.739, 0.828, 0.745